Isomers, computed (isolated molecules, 298.15 K)

C7H12O (±0.8 kJ/mol):

isomer: ΔH relative to the lowest isomer listed (kJ/mol)
C/C=C/[C@@H]1C[C@@H]1CO: 0.0
C/C=C\[C@@H]1C[C@H]1CO: 2.6
C/C=C/[C@@H]1C[C@H]1CO: 3.4
C/C=C\[C@@H]1C[C@@H]1CO: 4.1

C8H7F3OS (±2 kJ/mol):

O[C@@H](S)c1ccc(C(F)(F)F)cc1: 0.0
FC(F)(F)OC/C=C/c1cccs1: 66.1

C10H14N2OS (±3 kJ/mol):

N[C@@H](Cc1ccccc1)C(=O)NCS: 0.0
N[C@@H](S)C(=O)NCCc1ccccc1: 0.6
Cc1ccc([C@@H](N)C(=O)NCS)cc1: 0.6
COCNC(=S)Nc1ccc(C)cc1: 70.1
C=C(C)CNC(=O)[C@@H](N)c1cccs1: 74.8
C=CC[C@@H](N)C(=O)NCc1cccs1: 85.4

C4H9BO5S (±0.9 kJ/mol):

C[S@@](=O)[C@@H](O)C(=O)CB(O)O: 0.0
C[S@@](=O)[C@H](O)C(=O)CB(O)O: 2.8